Tautomeric equilibria (calculated, gas phase, 298.15 K, machine-learned potential, ±0.3 kcal/mol):

tautomer A: tautomer B, ΔH (A to B) (kcal/mol), ΔG (A to B) (kcal/mol)
- Fc1c[nH]c(Cl)n1: Fc1cnc(Cl)[nH]1, 4.4, 4.3